Computed tautomeric equilibria (isolated molecules, 298.15 K, machine-learned potential, ±2 kJ/mol):

{"tautomer_a": "CS(=O)(=O)N1CCC(C=O)CC1", "tautomer_b": "CS(=O)(=O)N1CCC(=CO)CC1", "delta_h_a_to_b_kj_per_mol": 32, "delta_g_a_to_b_kj_per_mol": 31, "b_at_equilibrium": "<1"}
{"tautomer_a": "COC1CC(=O)N(Br)C1", "tautomer_b": "COC1C=C(O)N(Br)C1", "delta_h_a_to_b_kj_per_mol": 88, "delta_g_a_to_b_kj_per_mol": 90, "b_at_equilibrium": "<1"}
{"tautomer_a": "N#CCC(=O)OCc1ccccc1", "tautomer_b": "N#CC=C(O)OCc1ccccc1", "delta_h_a_to_b_kj_per_mol": 71, "delta_g_a_to_b_kj_per_mol": 72, "b_at_equilibrium": "<1"}
{"tautomer_a": "CC(=O)CCC(=NO)[Si](C)(C)C", "tautomer_b": "C=C(O)CCC(=NO)[Si](C)(C)C", "delta_h_a_to_b_kj_per_mol": 53, "delta_g_a_to_b_kj_per_mol": 56, "b_at_equilibrium": "<1"}
{"tautomer_a": "CC(=O)CCC(=NO)[Si](C)(C)C", "tautomer_b": "CC(O)=CCC(=NO)[Si](C)(C)C", "delta_h_a_to_b_kj_per_mol": 36, "delta_g_a_to_b_kj_per_mol": 39, "b_at_equilibrium": "<1"}
{"tautomer_a": "CC(=O)CCC(=NO)[Si](C)(C)C", "tautomer_b": "C=C(O)CCC(N=O)[Si](C)(C)C", "delta_h_a_to_b_kj_per_mol": 117, "delta_g_a_to_b_kj_per_mol": 117, "b_at_equilibrium": "<1"}
{"tautomer_a": "CC(=O)CCC(=NO)[Si](C)(C)C", "tautomer_b": "CC(O)=CCC(N=O)[Si](C)(C)C", "delta_h_a_to_b_kj_per_mol": 114, "delta_g_a_to_b_kj_per_mol": 113, "b_at_equilibrium": "<1"}